Calculated positions (Å), relaxed molecules. Atoms in the order of the SMILES, hydrogens last

atom x y z
C1 -2.889 2.962 1.437
C2 -2.129 1.821 0.934
C3 -1.503 0.867 0.545
C4 -0.742 -0.278 0.038
O5 -0.004 -0.851 1.100
C6 0.142 0.169 -1.113
C7 1.131 -0.523 -1.684
S8 1.602 -2.206 -1.373
C9 2.982 -1.835 -0.280
O10 0.571 -2.885 -0.537
H11 -2.677 3.122 2.491
H12 -3.958 2.793 1.326
H13 -2.627 3.869 0.896
H14 -1.452 -1.015 -0.350
H15 0.180 -1.759 0.805
H16 -0.049 1.162 -1.502
H17 1.703 -0.094 -2.499
H18 3.710 -1.235 -0.823
H19 2.595 -1.296 0.582
H20 3.417 -2.788 0.007

SMILES: CC#C[C@H](O)/C=C\[S@@](C)=O


atom x y z
C1 -2.598 -5.110 -2.138
C2 -1.601 -4.364 -1.290
O3 -0.439 -4.692 -1.221
C4 -2.148 -3.178 -0.512
C5 -1.083 -2.302 0.055
C6 -1.076 -0.967 -0.059
C7 -0.034 -0.135 0.502
C8 -0.018 1.211 0.414
C9 1.038 2.010 0.987
C10 1.083 3.347 0.920
S11 2.358 4.233 1.723
C12 3.293 4.921 0.391
O13 3.200 3.298 2.411
O14 1.754 5.324 2.430
H15 -2.174 -6.054 -2.464
H16 -2.844 -4.504 -3.011
H17 -3.523 -5.277 -1.589
H18 -2.760 -3.608 0.290
H19 -2.835 -2.613 -1.145
H20 -0.273 -2.799 0.575
H21 -1.877 -0.465 -0.593
H22 0.774 -0.637 1.023
H23 -0.822 1.725 -0.100
H24 1.837 1.499 1.516
H25 0.326 3.954 0.440
H26 2.644 5.551 -0.210
H27 3.723 4.114 -0.196
H28 4.075 5.519 0.854

SMILES: CC(=O)C/C=C/C=C/C=C/S(C)(=O)=O


atom x y z
C1 -0.586 -1.993 -0.693
C2 -1.166 -0.660 -0.233
C3 -2.194 -0.890 0.867
C4 -0.056 0.291 0.251
C5 -0.644 1.570 0.669
N6 -1.106 2.589 0.963
C7 1.035 0.556 -0.793
C8 2.098 1.518 -0.308
O9 2.701 0.935 0.842
H10 -1.392 -2.687 -0.927
H11 0.021 -2.440 0.098
H12 0.034 -1.894 -1.582
H13 -1.662 -0.179 -1.082
H14 -3.004 -1.524 0.506
H15 -1.731 -1.393 1.719
H16 -2.627 0.045 1.220
H17 0.417 -0.145 1.136
H18 0.581 0.952 -1.704
H19 1.515 -0.389 -1.041
H20 2.838 1.671 -1.097
H21 1.651 2.484 -0.061
H22 3.277 1.583 1.248

SMILES: CC(C)[C@H](C#N)CCO